## Computed electron affinities of radicals (isolated molecules, 298.15 K, ±2 kJ/mol)

radical,anion,electron affinity (kJ/mol)
CS[C](O)C(=O)OCC(C)C,CS[C-](O)C(=O)OCC(C)C,143.7
CS[C](O)C(=O)OCC1CC1,CS[C-](O)C(=O)OCC1CC1,149.0
CS[C](O)C(=O)OCS,CS[C-](O)C(=O)OCS,168.9
CS[C](O)C(=O)OCCc1ccccc1,CS[C-](O)C(=O)OCCc1ccccc1,172.1
CS[C](O)C(=O)OCNC(C)=O,CS[C-](O)C(=O)OCNC(C)=O,173.4
CS[C](O)C(=O)OCC(F)(F)F,CS[C-](O)C(=O)OCC(F)(F)F,178.0
CS[C](O)C(=O)OCC#N,CS[C-](O)C(=O)OCC#N,197.4
CSC(O)C(=O)O[CH]C#N,CSC(O)C(=O)O[CH-]C#N,206.9
[CH2]C(=O)NCOC(=O)C(O)SC,[CH2-]C(=O)NCOC(=O)C(O)SC,211.7
CS(=O)(=O)COC(=O)[C](O)S,CS(=O)(=O)COC(=O)[C-](O)S,215.3
CS(=O)(=O)[CH]OC(=O)C(O)S,CS(=O)(=O)[CH-]OC(=O)C(O)S,255.2
CSC(O)C(=O)OC[S],CSC(O)C(=O)OC[S-],268.7
[CH2]S(=O)(=O)COC(=O)C(O)S,[CH2-]S(=O)(=O)COC(=O)C(O)S,284.3
CS(=O)(=O)COC(=O)C(O)[S],CS(=O)(=O)COC(=O)C(O)[S-],323.0
CSC(O)C(=O)OC[N]C(C)=O,CSC(O)C(=O)OC[N-]C(C)=O,329.7